**Conformers (computed, isolated molecules, atoms numbered as in the SMILES, hydrogens last, machine-learned potential, ±0.4 kJ/mol)**

CN(C)[C@@H]1CCC=C[C@@H]1S(C)(=O)=O

| conformer | shape | ΔE (kJ/mol) |
| --- | --- | --- |
| 1 | C1-N2-C4-C5 -39°; C8-C9-S10-C11 163° | 0.0 |
| 2 | C1-N2-C4-C5 -44°; C8-C9-S10-C11 -86° | 5.9 |
| 3 | C1-N2-C4-C5 42°; C8-C9-S10-C11 -59° | 6.4 |
| 4 | C1-N2-C4-C5 49°; C8-C9-S10-C11 42° | 7.2 |
| 5 | C1-N2-C4-C5 -45°; C8-C9-S10-C11 37° | 8.3 |

O=C(NNC1CCCC1)[C@@H]1CCCC[C@@H]2NSC[C@H]21

| conformer | shape | ΔE (kJ/mol) |
| --- | --- | --- |
| 1 | O1-C2-N3-N4 5°; C2-N3-N4-C5 -84°; N3-N4-C5-C6 175°; O1-C2-C10-C11 73° | 0.0 |
| 2 | O1-C2-N3-N4 -7°; C2-N3-N4-C5 90°; N3-N4-C5-C6 73°; O1-C2-C10-C11 72° | 1.7 |
| 3 | O1-C2-N3-N4 5°; C2-N3-N4-C5 -84°; N3-N4-C5-C6 -73°; O1-C2-C10-C11 68° | 5.0 |
| 4 | O1-C2-N3-N4 174°; C2-N3-N4-C5 -117°; N3-N4-C5-C6 71°; O1-C2-C10-C11 95° | 5.2 |
| 5 | O1-C2-N3-N4 180°; C2-N3-N4-C5 118°; N3-N4-C5-C6 -70°; O1-C2-C10-C11 55° | 14.6 |

O=C(NNC1CCCC1)[C@@H]1CCCC[C@H]2NSC[C@@H]21

| conformer | shape | ΔE (kJ/mol) |
| --- | --- | --- |
| 1 | O1-C2-N3-N4 -8°; C2-N3-N4-C5 93°; N3-N4-C5-C6 -170°; O1-C2-C10-C11 -160° | 0.0 |
| 2 | O1-C2-N3-N4 -167°; C2-N3-N4-C5 107°; N3-N4-C5-C6 -74°; O1-C2-C10-C11 24° | 2.9 |
| 3 | O1-C2-N3-N4 -11°; C2-N3-N4-C5 105°; N3-N4-C5-C6 -59°; O1-C2-C10-C11 42° | 8.3 |
| 4 | O1-C2-N3-N4 9°; C2-N3-N4-C5 -90°; N3-N4-C5-C6 -71°; O1-C2-C10-C11 37° | 11.6 |
| 5 | O1-C2-N3-N4 13°; C2-N3-N4-C5 -104°; N3-N4-C5-C6 54°; O1-C2-C10-C11 34° | 14.5 |